**Isomers, computed (gas phase, 298.15 K)**

**C6H7NO2 (±1.7 kJ/mol)**

isomer	ΔH relative to the lowest isomer listed (kJ/mol)
CC(=O)c1ccc(N)o1	0
CC(=O)C[C@@H](C#N)C=O	16
C#CCNC(=O)CC=O	131
C#C[C@@H]1N[C@H]1OC(C)=O	211

**C9H10FN5O3S (±3 kJ/mol)**

isomer	ΔH relative to the lowest isomer listed (kJ/mol)
Cc1nnc(S(=O)(=O)N(C)c2c(F)cnnc2C)o1	0
N[C@@H]1SCN(/C(F)=C\O/C=N\O)c2ncc(O)nc21	13

**C17H27N3O (±1.3 kJ/mol)**

isomer	ΔH relative to the lowest isomer listed (kJ/mol)
CN[C@@H]1CC[C@@H]2CC[C@H](NCc3cccc(OC)c3)[C@H]2N1	0
CN[C@@H]1CC[C@H]2CC[C@@H](NCc3cccc(OC)c3)[C@@H]2N1	8
CN[C@@H]1CC[C@@H]2CC[C@@H](NCc3cccc(OC)c3)[C@@H]2N1	9
CN[C@@H]1CC[C@@H]2CC[C@@H](NCc3cccc(OC)c3)[C@H]2N1	9